## Reaction enthalpies from bond strengths (computed, gas phase, 298.15 K, bond dissociation enthalpies in kJ/mol, ±2 kJ/mol)

N#CCC=CC(=O)CC=O + C (methane) → CC#N (acetonitrile) + CC=CC(=O)CC=O; broken C-C in N#CCC=CC(=O)CC=O 425.3, C-H in C (methane) 438.0; formed C-C in CC#N (acetonitrile) 511.7, C-H in CC=CC(=O)CC=O 356.7; ΔH 863.3 - 868.4 = -5.1 kJ/mol